Computed reaction thermochemistry (isolated molecules, 298.15 K, ±0.6 kcal/mol):

{"reaction": "COS(=O)(=O)OCC(C)C + C (methane) -> CCC (propane) + CCOS(=O)(=O)OC", "type": "exchange of groups with methane", "delta_h_kcal_per_mol": 5.1, "delta_g_kcal_per_mol": 3.1, "log10_k": -2.3}
{"reaction": "COS(=O)(=O)OCC(C)C + ClCl (chlorine) -> COS(=O)(=O)OC(Cl)C(C)C + Cl (hydrogen chloride)", "type": "chlorination of a saturated carbon", "delta_h_kcal_per_mol": -30.1, "delta_g_kcal_per_mol": -29.1, "log10_k": 21.3}
{"reaction": "CSCON=O + O (water) -> CSCO + O=NO", "type": "hydrolysis of the nitrite", "delta_h_kcal_per_mol": 3.5, "delta_g_kcal_per_mol": 2.7, "log10_k": -2.0}
{"reaction": "CSCON=O + ClCl (chlorine) -> O=NOCSCCl + Cl (hydrogen chloride)", "type": "chlorination of a saturated carbon", "delta_h_kcal_per_mol": -27.1, "delta_g_kcal_per_mol": -26.3, "log10_k": 19.3}